Computed tautomers (isolated molecules, 298.15 K, machine-learned potential, ±0.8 kcal/mol)

tautomer A	tautomer B	ΔH (A to B) (kcal/mol)	ΔG (A to B) (kcal/mol)	B at equilibrium (%)
C=C(O)C=C1N=C(c2ccc(C#N)cc2)C=CN1	CC(=O)Cc1nccc(-c2ccc(C#N)cc2)n1	-25.6	-26.4	>99
CC(=O)C=C1N=C(c2ccc(C#N)cc2)C=CN1	CC(=O)Cc1nccc(-c2ccc(C#N)cc2)n1	-3.6	-4.2	>99
CC(O)=Cc1nccc(-c2ccc(C#N)cc2)n1	CC(=O)Cc1nccc(-c2ccc(C#N)cc2)n1	2.4	1.2	12
CC(=O)C=C1N=CC=C(c2ccc(C#N)cc2)N1	CC(=O)Cc1nccc(-c2ccc(C#N)cc2)n1	-4.3	-5.0	>99